One bond to hydrogen stretched or pressed, calculated positions (Å) and forces (kcal/mol/Å, ±0.2). Atoms in the order of the SMILES, hydrogens last

| molecule | bond | relaxed length (Å) | length (Å) | force on H, away from its neighbour (kcal/mol/Å) | energy above the relaxed shape (kcal/mol) |
| --- | --- | --- | --- | --- | --- |
| O=C(CF)OC[N+](=O)[O-] | C3–H11 | 1.090 | 1.003 | 85.0 | 3.4 |

# O=C(CF)OC[N+](=O)[O-]

13
positions, forces
O -0.166 0.364 1.614 0.0 -0.2 -0.4
C -0.701 -0.066 0.641 0.1 2.6 1.0
C -1.850 -1.037 0.585 -24.9 67.8 34.7
F -2.280 -1.322 1.847 -1.0 0.2 1.9
O -0.348 0.264 -0.639 -0.1 0.0 0.1
C 0.792 1.047 -0.740 0.1 -0.2 -0.8
N 2.037 0.199 -0.605 0.1 0.6 0.0
O 3.078 0.807 -0.780 -0.1 -0.2 0.0
O 1.915 -0.979 -0.339 -0.1 -0.2 -0.1
H -2.664 -0.602 0.008 -0.2 1.5 0.5
H -1.537 -1.878 0.136 26.1 -71.6 -37.7
H 0.867 1.794 0.044 0.1 0.1 0.1
H 0.831 1.481 -1.732 -0.1 -0.3 0.7